Conformers of COc1ccc(COCOCO)cc1, calculated (gas phase, atoms numbered as in the SMILES, hydrogens last, from a machine-learned potential, ±0.1 kcal/mol)

conformer	shape	ΔE (kcal/mol)
1	C1-O2-C3-C4 1°; C5-C6-C7-O8 -60°; C6-C7-O8-C9 -64°; C7-O8-C9-O10 -67°; O8-C9-O10-C11 -66°; hydrogen bond O12-H···O8 2.20 Å	0.00
2	C1-O2-C3-C4 -179°; C5-C6-C7-O8 -64°; C6-C7-O8-C9 -93°; C7-O8-C9-O10 61°; O8-C9-O10-C11 68°	1.19
3	C1-O2-C3-C4 179°; C5-C6-C7-O8 29°; C6-C7-O8-C9 -178°; C7-O8-C9-O10 -70°; O8-C9-O10-C11 -71°	1.48
4	C1-O2-C3-C4 -179°; C5-C6-C7-O8 66°; C6-C7-O8-C9 65°; C7-O8-C9-O10 66°; O8-C9-O10-C11 54°	1.70
5	C1-O2-C3-C4 -180°; C5-C6-C7-O8 113°; C6-C7-O8-C9 -93°; C7-O8-C9-O10 58°; O8-C9-O10-C11 87°	2.26